Vibrations of O=C[C@@H](/C=C\c1cccs1)Cc1ccccc1, C15H14OS, computed (gas phase, harmonic)

Harmonic vibrations (cm^-1): 21, 23, 47, 57, 70, 95, 120, 161, 203, 218, 249, 299, 352, 356, 410, 448, 477, 501, 531, 568, 590, 599, 620, 629, 711, 714, 750, 757, 767, 797, 830, 857, 867, 872, 877, 928, 938, 960, 987, 988, 1006, 1019, 1050, 1054, 1072, 1083, 1095, 1097, 1111, 1145, 1173, 1198, 1200, 1233, 1243, 1273, 1299, 1322, 1334, 1355, 1374, 1397, 1414, 1435, 1475, 1487, 1492, 1534, 1566, 1634, 1655, 1673, 1774, 2906, 3034, 3080, 3093, 3143, 3164, 3168, 3169, 3187, 3197, 3209, 3212, 3226, 3255
Zero-point energy: 155.2 kcal/mol
Entropy at 298.15 K (vibrations below 60 cm^-1 counted as 60): 529.8 J/(mol K)
Rotational constants (GHz): 0.921, 0.195, 0.185